Bond dissociation enthalpies, calculated (isolated molecules, 298.15 K, from a machine-learned potential, ±2 kJ/mol):

**O=C(O)c1ncc[nH]1**

| bond | radicals formed | bond dissociation enthalpy (kJ/mol) |
| --- | --- | --- |
| N-H | O=C(O)C1=NC=C[N]1 + hydrogen atom, [H] | 433 |
| C-O | O=[C]c1ncc[nH]1 + hydroxyl radical, [OH] | 470 |
| C-C | O=[C]O + [c]1ncc[nH]1 | 474 |
| O-H | [O]C(=O)c1ncc[nH]1 + hydrogen atom, [H] | 476 |
| C-H | O=C(O)c1n[c]c[nH]1 + hydrogen atom, [H] | 496 |
| C-H | O=C(O)c1nc[c][nH]1 + hydrogen atom, [H] | 507 |

**O=Cc1c[nH]c(-c2ccccc2)n1**

| bond | radicals formed | bond dissociation enthalpy (kJ/mol) |
| --- | --- | --- |
| N-H | O=CC1=C[N]C(c2ccccc2)=N1 + hydrogen atom, [H] | 379 |
| C-H | O=[C]c1c[nH]c(-c2ccccc2)n1 + hydrogen atom, [H] | 386 |
| C-C | formyl radical, [CH]=O + [c]1c[nH]c(-c2ccccc2)n1 | 440 |
| C-H | O=Cc1c[nH]c(-c2[c]cccc2)n1 + hydrogen atom, [H] | 466 |
| C-H | O=Cc1c[nH]c(-c2c[c]ccc2)n1 + hydrogen atom, [H] | 472 |
| C-H | O=Cc1c[nH]c(-c2cc[c]cc2)n1 + hydrogen atom, [H] | 473 |
| C-H | O=Cc1[c][nH]c(-c2ccccc2)n1 + hydrogen atom, [H] | 509 |
| C-C | O=Cc1c[nH][c]n1 + phenyl radical, [c]1ccccc1 | 524 |

**O=Cc1c[nH]c(C(F)(F)F)n1**

| bond | radicals formed | bond dissociation enthalpy (kJ/mol) |
| --- | --- | --- |
| C-H | O=[C]c1c[nH]c(C(F)(F)F)n1 + hydrogen atom, [H] | 388 |
| N-H | O=CC1=C[N]C(C(F)(F)F)=N1 + hydrogen atom, [H] | 423 |
| C-C | formyl radical, [CH]=O + FC(F)(F)c1n[c]c[nH]1 | 438 |
| C-C | O=Cc1c[nH][c]n1 + F[C](F)F | 466 |
| C-H | O=Cc1[c][nH]c(C(F)(F)F)n1 + hydrogen atom, [H] | 512 |
| C-F | O=Cc1c[nH]c([C](F)F)n1 + fluorine atom, [F] | 530 |